Bond strengths, calculated (gas phase, 298.15 K, machine-learned potential, ±0.5 kcal/mol)

**OCCc1nnc(Cl)o1**

bond: radicals formed, bond dissociation enthalpy (kcal/mol)
- C-C: [CH2]CO + Clc1nn[c]o1, 118.4
- O-H: [O]CCc1nnc(Cl)o1 + hydrogen atom ([H]), 107.9
- C-Cl: OCCc1nn[c]o1 + chlorine atom ([Cl]), 100.3
- C-O: hydroxyl radical ([OH]) + [CH2]Cc1nnc(Cl)o1, 96.9
- C-H: O[CH]Cc1nnc(Cl)o1 + hydrogen atom ([H]), 95.7
- C-H: OC[CH]c1nnc(Cl)o1 + hydrogen atom ([H]), 91.5
- C-C: [CH2]O + [CH2]c1nnc(Cl)o1, 78.9

**C#CC1COC(O)C1**

- C-H: [C]#CC1COC(O)C1 + hydrogen atom ([H]), 133.5
- C-C: [C]#C + OC1C[CH]CO1, 122.8
- O-H: C#CC1COC([O])C1 + hydrogen atom ([H]), 106.4
- C-H: C#CC1[CH]C(O)OC1 + hydrogen atom ([H]), 101.3
- C-O: C#CC1C[CH]OC1 + hydroxyl radical ([OH]), 98.8
- C-H: C#CC1CO[C](O)C1 + hydrogen atom ([H]), 96.3
- C-H: C#CC1[CH]OC(O)C1 + hydrogen atom ([H]), 95.9
- C-H: C#C[C]1COC(O)C1 + hydrogen atom ([H]), 86.6